# Reaction enthalpies from bond strengths (calculated, isolated molecules, 298.15 K, bond dissociation enthalpies in kJ/mol, machine-learned potential, ±2 kJ/mol)

NC(=O)CC(=O)OCS + CCl -> CS + NC(=O)CC(=O)OCCl
Broken: S-C in NC(=O)CC(=O)OCS 312.6, C-Cl in CCl 349.7
Formed: S-C in CS 311.1, C-Cl in NC(=O)CC(=O)OCCl 344.6
ΔH = 662.3 - 655.7 = 6.6 kJ/mol

NC(=O)CC(=O)OC[SiH3] + C -> CCC(N)=O + O=COC[SiH3]
Broken: C-C in NC(=O)CC(=O)OC[SiH3] 380.1, C-H in C 438.0
Formed: C-C in CCC(N)=O 362.3, C-H in O=COC[SiH3] 415.0
ΔH = 818.1 - 777.3 = 40.8 kJ/mol

NC(=O)CC(=O)OCc1ccccc1 + CCl -> CCOC(=O)CC(N)=O + Clc1ccccc1
Broken: C-C in NC(=O)CC(=O)OCc1ccccc1 428.7, C-Cl in CCl 349.7
Formed: C-C in CCOC(=O)CC(N)=O 380.9, C-Cl in Clc1ccccc1 405.4
ΔH = 778.4 - 786.3 = -7.9 kJ/mol

NC(=O)COC(=O)CBr + ClCl -> NC(=O)Cl + O=C(CBr)OCCl
Broken: C-C in NC(=O)COC(=O)CBr 362.9, Cl-Cl in ClCl 242.0
Formed: C-Cl in NC(=O)Cl 353.2, C-Cl in O=C(CBr)OCCl 344.2
ΔH = 604.9 - 697.4 = -92.5 kJ/mol

NC(=O)COC(=O)CC(=O)O + OO -> NC(=O)COC(=O)O + O=C(O)CO
Broken: C-C in NC(=O)COC(=O)CC(=O)O 378.8, O-O in OO 209.5
Formed: C-O in NC(=O)COC(=O)O 470.5, C-O in O=C(O)CO 379.1
ΔH = 588.3 - 849.6 = -261.3 kJ/mol

NC(=O)COC(=O)CC(N)=O + OO -> NC(=O)CC(=O)O + NC(=O)COO
Broken: C-O in NC(=O)COC(=O)CC(N)=O 420.4, O-O in OO 209.5
Formed: C-O in NC(=O)CC(=O)O 461.2, O-O in NC(=O)COO 182.0
ΔH = 629.9 - 643.2 = -13.3 kJ/mol

NC(=O)COC(=O)CC1CC1 + Br -> BrC1CC1 + CC(=O)OCC(N)=O
Broken: C-C in NC(=O)COC(=O)CC1CC1 397.4, Br-H in Br 364.7
Formed: C-Br in BrC1CC1 324.3, C-H in CC(=O)OCC(N)=O 412.8
ΔH = 762.1 - 737.1 = 25.0 kJ/mol

NC(=O)COC(=O)CCc1ccccc1 + [H][H] -> Cc1ccccc1 + CC(=O)OCC(N)=O
Broken: C-C in NC(=O)COC(=O)CCc1ccccc1 320.1, H-H in [H][H] 435.4
Formed: C-H in Cc1ccccc1 374.7, C-H in CC(=O)OCC(N)=O 412.8
ΔH = 755.5 - 787.5 = -32.0 kJ/mol

NC(=O)COC(=O)CON=O + Cl -> O=NOCC(=O)OCCl + NC=O
Broken: C-C in NC(=O)COC(=O)CON=O 359.8, Cl-H in Cl 431.1
Formed: C-Cl in O=NOCC(=O)OCCl 340.8, C-H in NC=O 392.6
ΔH = 790.9 - 733.4 = 57.5 kJ/mol